# Computed electron affinities of radicals (isolated molecules, 298.15 K, ±0.03 eV)

| radical | anion | electron affinity (eV) |
| --- | --- | --- |
| CCOC(=O)[C](O)N(C)C | CCOC(=O)[C-](O)N(C)C | 0.965 |
| CCOC(=O)C([O])N(C)C | CCOC(=O)C([O-])N(C)C | 2.561 |
| [C]#Cc1ccc(C2CC2)cn1 | [C-]#Cc1ccc(C2CC2)cn1 | 3.265 |
| O=C1[N]C(=O)C(C(F)F)C1CF | O=C1[N-]C(=O)C(C(F)F)C1CF | 4.589 |
| O=C1NC(=O)C(CF)[C]1C(F)F | O=C1NC(=O)C(CF)[C-]1C(F)F | 3.013 |
| O=C1NC(=O)C(C(F)F)[C]1CF | O=C1NC(=O)C(C(F)F)[C-]1CF | 2.857 |
| C=CC([N]C=CCC(C)=O)NC(C)=O | C=CC([N-]C=CCC(C)=O)NC(C)=O | 1.998 |
| C=CC(NC=C[CH]C(C)=O)NC(C)=O | C=CC(NC=C[CH-]C(C)=O)NC(C)=O | 1.792 |
| [CH2]C(=O)CC=CNC(C=C)NC(C)=O | C=CC(NC=CCC([CH2-])=O)NC(C)=O | 2.837 |
| C=CC([N]C(C)=O)NC=CCC(C)=O | C=CC([N-]C(C)=O)NC=CCC(C)=O | 3.208 |
| [CH2]C(=O)NC(C=C)NC=CCC(C)=O | C=CC(NC=CCC(C)=O)NC([CH2-])=O | 1.895 |
| CCCC=NCC[NH] | CCCC=NCC[NH-] | 1.001 |
| C[N]C1CSNC1(OC)C(F)(F)C=Cc1ncccc1CC(C)C | C[N-]C1CSNC1(OC)C(F)(F)C=Cc1ncccc1CC(C)C | 1.730 |
| CNC1CS[N]C1(OC)C(F)(F)C=Cc1ncccc1CC(C)C | CNC1CS[N-]C1(OC)C(F)(F)C=Cc1ncccc1CC(C)C | 1.491 |
| [CH2]S(=O)(=O)c1ccn(CSC2CSCC2N(C)C)n1 | [CH2-]S(=O)(=O)c1ccn(CSC2CSCC2N(C)C)n1 | 2.453 |